**Bond dissociation enthalpies of CC#CC=CC, calculated (isolated molecules, 298.15 K, ±0.4 kcal/mol)**

bond,radicals formed,bond dissociation enthalpy (kcal/mol)
C-H,[CH2]C=CC#CC + [H],83.6
C-H,[CH2]C#CC=CC + [H],87.4
C-H,CC#C[C]=CC + [H],101.9
C-C,[CH]=CC#CC + [CH3],104.3
C-H,C[C]=CC#CC + [H],109.7
C-C,[CH3] + [C]#CC=CC,122.1
C-C,[C]#CC + [CH]=CC,138.5